Calculated conformers (isolated molecules, atoms numbered as in the SMILES, hydrogens last, ±0.4 kJ/mol):

**C#CCC(=N)CN(C)C**

| conformer | shape | relative energy (kJ/mol) |
| --- | --- | --- |
| 1 | C2-C3-C4-N5 -2°; C3-C4-C6-N7 -53°; C4-C6-N7-C8 170° | 0.0 |
| 2 | C2-C3-C4-N5 -130°; C3-C4-C6-N7 165°; C4-C6-N7-C8 158°; hydrogen bond N5-H···N7 2.27 Å | 1.9 |
| 3 | C2-C3-C4-N5 122°; C3-C4-C6-N7 -54°; C4-C6-N7-C8 166° | 7.8 |
| 4 | C2-C3-C4-N5 90°; C3-C4-C6-N7 49°; C4-C6-N7-C8 -165° | 14.3 |

**C[Si](C)(C)[C@@H]1NCC[C@@H]2CO[C@H]21**

| conformer | shape | relative energy (kJ/mol) |
| --- | --- | --- |
| 1 | C1-Si2-C5-N6 -63°; Si2 on C5 equatorial; C10 on C9 equatorial; O11 on C12 equatorial | 0.0 |
| 2 | C1-Si2-C5-N6 55° | 20.4 |
| 3 | C1-Si2-C5-N6 177° | 24.5 |

**C[Si](C)(C)[C@@H]1NCC[C@H]2CO[C@H]21**

| conformer | shape | relative energy (kJ/mol) |
| --- | --- | --- |
| 1 | C1-Si2-C5-N6 56° | 0.0 |
| 2 | C1-Si2-C5-N6 170° | 4.2 |
| 3 | C1-Si2-C5-N6 56° | 5.8 |